**Conformers, computed (gas phase, atoms numbered as in the SMILES, hydrogens last, machine-learned potential, ±0.004 eV)**

**CN(C)CCCCCCc1ccccc1**

| conformer | shape | energy above the lowest (eV) |
| --- | --- | --- |
| 1 | C1-N2-C4-C5 -66°; N2-C4-C5-C6 -51°; C4-C5-C6-C7 -58°; C5-C6-C7-C8 -175°; C6-C7-C8-C9 -178° | 0.000 |
| 2 | C1-N2-C4-C5 -65°; N2-C4-C5-C6 -55°; C4-C5-C6-C7 -177°; C5-C6-C7-C8 -178°; C6-C7-C8-C9 -180° | 0.004 |
| 3 | C1-N2-C4-C5 -172°; N2-C4-C5-C6 57°; C4-C5-C6-C7 174°; C5-C6-C7-C8 57°; C6-C7-C8-C9 59° | 0.019 |
| 4 | C1-N2-C4-C5 -173°; N2-C4-C5-C6 53°; C4-C5-C6-C7 56°; C5-C6-C7-C8 54°; C6-C7-C8-C9 60° | 0.027 |
| 5 | C1-N2-C4-C5 -171°; N2-C4-C5-C6 58°; C4-C5-C6-C7 -179°; C5-C6-C7-C8 -65°; C6-C7-C8-C9 -175° | 0.031 |

**OB(O)/C=C/c1cccc(B(O)O)c1**

| conformer | shape | energy above the lowest (eV) |
| --- | --- | --- |
| 1 | H15-O1-B2-O3 0°; O1-B2-O3-H16 -180°; O1-B2-C4-C5 0°; C4-C5-C6-C7 -178°; C9-C10-B11-O12 1° | 0.000 |
| 2 | H15-O1-B2-O3 -180°; O1-B2-O3-H16 0°; O1-B2-C4-C5 179°; C4-C5-C6-C7 -2°; C9-C10-B11-O12 -179° | 0.002 |
| 3 | H15-O1-B2-O3 180°; O1-B2-O3-H16 0°; O1-B2-C4-C5 180°; C4-C5-C6-C7 -2°; C9-C10-B11-O12 180° | 0.008 |

**OB(O)/C=C\c1cccc(B(O)O)c1**

| conformer | shape | energy above the lowest (eV) |
| --- | --- | --- |
| 1 | H15-O1-B2-O3 -1°; O1-B2-O3-H16 179°; O1-B2-C4-C5 167°; C4-C5-C6-C7 139°; C9-C10-B11-O12 -162° | 0.000 |
| 2 | H15-O1-B2-O3 179°; O1-B2-O3-H16 -180°; O1-B2-C4-C5 145°; C4-C5-C6-C7 149°; C9-C10-B11-O12 -160° | 0.078 |
| 3 | H15-O1-B2-O3 -179°; O1-B2-O3-H16 0°; O1-B2-C4-C5 -15°; C4-C5-C6-C7 -47°; C9-C10-B11-O12 1° | 0.096 |

**C=C(C)C[C@@H](N)[SiH3]**

| conformer | shape | energy above the lowest (eV) |
| --- | --- | --- |
| 1 | C1-C2-C4-C5 -108°; C2-C4-C5-N6 59°; C4-C5-N6-H16 64° | 0.000 |
| 2 | C1-C2-C4-C5 14°; C2-C4-C5-N6 68°; C4-C5-N6-H16 -176° | 0.033 |
| 3 | C1-C2-C4-C5 116°; C2-C4-C5-N6 -177°; C4-C5-N6-H16 -58° | 0.039 |
| 4 | C1-C2-C4-C5 121°; C2-C4-C5-N6 180°; C4-C5-N6-H16 58° | 0.055 |
| 5 | C1-C2-C4-C5 74°; C2-C4-C5-N6 57°; C4-C5-N6-H16 -65° | 0.072 |